Conformers, calculated (gas phase, atoms numbered as in the SMILES, hydrogens last, machine-learned potential, ±0.1 kcal/mol)

CC(=O)[C@]12CCC[C@H](N)C[C@]1(P(C)C)NC[C@@H]2/C=N\OC=O

conformer: shape | relative energy (kcal/mol)
1: C1-C2-C4-C5 -20°; C7-C8-N9-H33 54°; C10-C11-P12-C13 -152°; C16-C17-C18-N19 141°; C18-N19-O20-C21 176° | 0.00
2: C1-C2-C4-C5 178°; C7-C8-N9-H33 -62°; C10-C11-P12-C13 -55°; C16-C17-C18-N19 138°; C18-N19-O20-C21 -178° | 4.03
3: C1-C2-C4-C5 -23°; C7-C8-N9-H33 -178°; C10-C11-P12-C13 -148°; C16-C17-C18-N19 -41°; C18-N19-O20-C21 -149° | 4.25
4: C1-C2-C4-C5 -27°; C7-C8-N9-H33 -178°; C10-C11-P12-C13 -63°; C16-C17-C18-N19 138°; C18-N19-O20-C21 -171°; hydrogen bond N15-H···O3 2.09 Å | 4.60
5: C1-C2-C4-C5 -31°; C7-C8-N9-H33 -177°; C10-C11-P12-C13 -58°; C16-C17-C18-N19 -43°; C18-N19-O20-C21 -180°; hydrogen bond N15-H···O3 2.22 Å | 6.49

CC(=O)[C@]12CCC[C@H](N)C[C@@]1(P(C)C)NC[C@H]2/C=N\OC=O

1: C1-C2-C4-C5 -83°; C7-C8-N9-H33 -67°; C10-C11-P12-C13 -22°; C16-C17-C18-N19 -118°; C18-N19-O20-C21 179° | 0.00
2: C1-C2-C4-C5 -85°; C7-C8-N9-H33 170°; C10-C11-P12-C13 77°; C16-C17-C18-N19 -117°; C18-N19-O20-C21 180° | 1.53
3: C1-C2-C4-C5 -108°; C7-C8-N9-H33 174°; C10-C11-P12-C13 -27°; C16-C17-C18-N19 -116°; C18-N19-O20-C21 179° | 1.78
4: C1-C2-C4-C5 -83°; C7-C8-N9-H33 57°; C10-C11-P12-C13 -22°; C16-C17-C18-N19 -117°; C18-N19-O20-C21 -173° | 2.13
5: C1-C2-C4-C5 53°; C7-C8-N9-H33 174°; C10-C11-P12-C13 66°; C16-C17-C18-N19 -119°; C18-N19-O20-C21 -158° | 4.19

CC(=O)[C@]12CCC[C@H](N)C[C@@]1(P(C)C)NC[C@@H]2/C=N/OC=O

1: C1-C2-C4-C5 -57°; C7-C8-N9-H33 57°; C10-C11-P12-C13 -21°; C16-C17-C18-N19 118°; C18-N19-O20-C21 178° | 0.00
2: C1-C2-C4-C5 -53°; C7-C8-N9-H33 50°; C10-C11-P12-C13 78°; C16-C17-C18-N19 127°; C18-N19-O20-C21 -141° | 1.20
3: C1-C2-C4-C5 17°; C7-C8-N9-H33 58°; C10-C11-P12-C13 -53°; C16-C17-C18-N19 -152°; C18-N19-O20-C21 -162° | 2.81
4: C1-C2-C4-C5 35°; C7-C8-N9-H33 178°; C10-C11-P12-C13 50°; C16-C17-C18-N19 25°; C18-N19-O20-C21 178° | 3.71
5: C1-C2-C4-C5 -164°; C7-C8-N9-H33 -178°; C10-C11-P12-C13 -58°; C16-C17-C18-N19 6°; C18-N19-O20-C21 177° | 5.70

CC(=O)[C@]12CCC[C@H](NO)[C@]13CCCCC[C@@H]3C2

1: C1-C2-C4-C5 45°; C7-C8-N9-O10 71°; C8-N9-O10-H30 -128° | 0.00
2: C1-C2-C4-C5 -114°; C7-C8-N9-O10 46°; C8-N9-O10-H30 125° | 1.09
3: C1-C2-C4-C5 53°; C7-C8-N9-O10 57°; C8-N9-O10-H30 124° | 2.81
4: C1-C2-C4-C5 53°; C7-C8-N9-O10 -44°; C8-N9-O10-H30 -121° | 3.01
5: C1-C2-C4-C5 -98°; C7-C8-N9-O10 72°; C8-N9-O10-H30 -127°; C2 on C4 equatorial; C18 on C4 axial; N9 on C8 equatorial; C12 on C11 axial; C17 on C11 axial | 4.08